Reaction energies, computed (isolated molecules, 298.15 K, machine-learned potential, ±0.6 kcal/mol):

reaction                                                                            reaction enthalpy (kcal/mol)  ΔG (kcal/mol)
CC(CCBr)c1ccccc1 + chlorine (ClCl) → CC(CCBr)c1ccc(Cl)cc1 + hydrogen chloride (Cl)  -29.5                         -28.9
CC(=O)NC=CC(O)[SiH3] → CC(=O)NC=CC(=O)[SiH3] + hydrogen ([H][H])                    11.4                          2.4